Bond dissociation enthalpies, calculated (isolated molecules, 298.15 K, ±1.9 kJ/mol)

C=CC(OC#N)C(C)C:

{"bond": "C-C", "radicals_formed": "[CH]=C + CC(C)[CH]OC#N", "bond_dissociation_enthalpy_kj_per_mol": 428.1}
{"bond": "C-O", "radicals_formed": "C=C[CH]C(C)C + N#C[O]", "bond_dissociation_enthalpy_kj_per_mol": 230.7}
{"bond": "C-O", "radicals_formed": "C=CC([O])C(C)C + [C]#N", "bond_dissociation_enthalpy_kj_per_mol": 466.2}
{"bond": "C-C", "radicals_formed": "C=C[CH]OC#N + C[CH]C", "bond_dissociation_enthalpy_kj_per_mol": 322.2}
{"bond": "C-C", "radicals_formed": "C=CC([CH]C)OC#N + [CH3]", "bond_dissociation_enthalpy_kj_per_mol": 372.3}
{"bond": "C-H", "radicals_formed": "[CH]=CC(OC#N)C(C)C + [H]", "bond_dissociation_enthalpy_kj_per_mol": 468.6}
{"bond": "C-H", "radicals_formed": "C=[C]C(OC#N)C(C)C + [H]", "bond_dissociation_enthalpy_kj_per_mol": 461.2}
{"bond": "C-H", "radicals_formed": "C=C[C](OC#N)C(C)C + [H]", "bond_dissociation_enthalpy_kj_per_mol": 360.0}
{"bond": "C-H", "radicals_formed": "C=CC(OC#N)[C](C)C + [H]", "bond_dissociation_enthalpy_kj_per_mol": 408.3}
{"bond": "C-H", "radicals_formed": "[CH2]C(C)C(C=C)OC#N + [H]", "bond_dissociation_enthalpy_kj_per_mol": 427.7}

O=CCC#CCBr:

{"bond": "C-C", "radicals_formed": "[CH]=O + [CH2]C#CCBr", "bond_dissociation_enthalpy_kj_per_mol": 293.9}
{"bond": "C-C", "radicals_formed": "[CH2]C=O + [C]#CCBr", "bond_dissociation_enthalpy_kj_per_mol": 490.5}
{"bond": "C-C", "radicals_formed": "[C]#CCC=O + [CH2]Br", "bond_dissociation_enthalpy_kj_per_mol": 511.2}
{"bond": "C-Br", "radicals_formed": "[CH2]C#CCC=O + [Br]", "bond_dissociation_enthalpy_kj_per_mol": 238.0}
{"bond": "C-H", "radicals_formed": "O=[C]CC#CCBr + [H]", "bond_dissociation_enthalpy_kj_per_mol": 376.7}
{"bond": "C-H", "radicals_formed": "O=C[CH]C#CCBr + [H]", "bond_dissociation_enthalpy_kj_per_mol": 345.5}
{"bond": "C-H", "radicals_formed": "O=CCC#C[CH]Br + [H]", "bond_dissociation_enthalpy_kj_per_mol": 369.4}

CC(CC1CC1)C(N)=O:

{"bond": "C-C", "radicals_formed": "[CH3] + NC(=O)[CH]CC1CC1", "bond_dissociation_enthalpy_kj_per_mol": 350.4}
{"bond": "C-C", "radicals_formed": "C[CH]C(N)=O + [CH2]C1CC1", "bond_dissociation_enthalpy_kj_per_mol": 335.7}
{"bond": "C-C", "radicals_formed": "[CH2]C(C)C(N)=O + [CH]1CC1", "bond_dissociation_enthalpy_kj_per_mol": 416.9}
{"bond": "C-C", "radicals_formed": "C[CH]CC1CC1 + N[C]=O", "bond_dissociation_enthalpy_kj_per_mol": 361.3}
{"bond": "C-N", "radicals_formed": "CC([C]=O)CC1CC1 + [NH2]", "bond_dissociation_enthalpy_kj_per_mol": 412.3}
{"bond": "C-H", "radicals_formed": "[CH2]C(CC1CC1)C(N)=O + [H]", "bond_dissociation_enthalpy_kj_per_mol": 427.3}
{"bond": "C-H", "radicals_formed": "C[C](CC1CC1)C(N)=O + [H]", "bond_dissociation_enthalpy_kj_per_mol": 384.4}
{"bond": "C-H", "radicals_formed": "CC([CH]C1CC1)C(N)=O + [H]", "bond_dissociation_enthalpy_kj_per_mol": 404.8}
{"bond": "C-H", "radicals_formed": "CC(C[C]1CC1)C(N)=O + [H]", "bond_dissociation_enthalpy_kj_per_mol": 442.1}
{"bond": "C-H", "radicals_formed": "CC(CC1[CH]C1)C(N)=O + [H]", "bond_dissociation_enthalpy_kj_per_mol": 455.4}
{"bond": "N-H", "radicals_formed": "CC(CC1CC1)C([NH])=O + [H]", "bond_dissociation_enthalpy_kj_per_mol": 469.1}

NCC(=O)C=CCO:

{"bond": "C-N", "radicals_formed": "[NH2] + [CH2]C(=O)C=CCO", "bond_dissociation_enthalpy_kj_per_mol": 337.7}
{"bond": "C-C", "radicals_formed": "[CH2]N + O=[C]C=CCO", "bond_dissociation_enthalpy_kj_per_mol": 322.6}
{"bond": "C-C", "radicals_formed": "NC[C]=O + [CH]=CCO", "bond_dissociation_enthalpy_kj_per_mol": 402.9}
{"bond": "C-C", "radicals_formed": "[CH]=CC(=O)CN + [CH2]O", "bond_dissociation_enthalpy_kj_per_mol": 408.9}
{"bond": "C-O", "radicals_formed": "[CH2]C=CC(=O)CN + [OH]", "bond_dissociation_enthalpy_kj_per_mol": 319.7}
{"bond": "N-H", "radicals_formed": "[NH]CC(=O)C=CCO + [H]", "bond_dissociation_enthalpy_kj_per_mol": 419.8}
{"bond": "C-H", "radicals_formed": "N[CH]C(=O)C=CCO + [H]", "bond_dissociation_enthalpy_kj_per_mol": 309.0}
{"bond": "C-H", "radicals_formed": "NCC(=O)[C]=CCO + [H]", "bond_dissociation_enthalpy_kj_per_mol": 457.7}
{"bond": "C-H", "radicals_formed": "NCC(=O)C=[C]CO + [H]", "bond_dissociation_enthalpy_kj_per_mol": 444.8}
{"bond": "C-H", "radicals_formed": "NCC(=O)C=C[CH]O + [H]", "bond_dissociation_enthalpy_kj_per_mol": 318.5}
{"bond": "O-H", "radicals_formed": "NCC(=O)C=CC[O] + [H]", "bond_dissociation_enthalpy_kj_per_mol": 441.3}

CC(CN)CC1CC1:

{"bond": "C-C", "radicals_formed": "[CH3] + NC[CH]CC1CC1", "bond_dissociation_enthalpy_kj_per_mol": 371.8}
{"bond": "C-C", "radicals_formed": "C[CH]CC1CC1 + [CH2]N", "bond_dissociation_enthalpy_kj_per_mol": 337.3}
{"bond": "C-N", "radicals_formed": "[CH2]C(C)CC1CC1 + [NH2]", "bond_dissociation_enthalpy_kj_per_mol": 358.9}
{"bond": "C-C", "radicals_formed": "C[CH]CN + [CH2]C1CC1", "bond_dissociation_enthalpy_kj_per_mol": 356.9}
{"bond": "C-C", "radicals_formed": "[CH2]C(C)CN + [CH]1CC1", "bond_dissociation_enthalpy_kj_per_mol": 410.6}
{"bond": "C-H", "radicals_formed": "[CH2]C(CN)CC1CC1 + [H]", "bond_dissociation_enthalpy_kj_per_mol": 424.8}
{"bond": "C-H", "radicals_formed": "C[C](CN)CC1CC1 + [H]", "bond_dissociation_enthalpy_kj_per_mol": 405.2}
{"bond": "C-H", "radicals_formed": "CC([CH]N)CC1CC1 + [H]", "bond_dissociation_enthalpy_kj_per_mol": 385.6}
{"bond": "N-H", "radicals_formed": "CC(C[NH])CC1CC1 + [H]", "bond_dissociation_enthalpy_kj_per_mol": 414.4}
{"bond": "C-H", "radicals_formed": "CC([CH]C1CC1)CN + [H]", "bond_dissociation_enthalpy_kj_per_mol": 405.4}
{"bond": "C-H", "radicals_formed": "CC(CN)C[C]1CC1 + [H]", "bond_dissociation_enthalpy_kj_per_mol": 441.5}
{"bond": "C-H", "radicals_formed": "CC(CN)CC1[CH]C1 + [H]", "bond_dissociation_enthalpy_kj_per_mol": 454.3}

ONc1ncncn1:

{"bond": "N-O", "radicals_formed": "[OH] + [NH]c1ncncn1", "bond_dissociation_enthalpy_kj_per_mol": 270.5}
{"bond": "C-N", "radicals_formed": "[NH]O + [c]1ncncn1", "bond_dissociation_enthalpy_kj_per_mol": 376.9}
{"bond": "O-H", "radicals_formed": "[O]Nc1ncncn1 + [H]", "bond_dissociation_enthalpy_kj_per_mol": 329.0}
{"bond": "N-H", "radicals_formed": "O[N]c1ncncn1 + [H]", "bond_dissociation_enthalpy_kj_per_mol": 348.9}
{"bond": "C-H", "radicals_formed": "ONc1n[c]ncn1 + [H]", "bond_dissociation_enthalpy_kj_per_mol": 453.2}

Cc1nc(C=NO)co1:

{"bond": "C-C", "radicals_formed": "[CH3] + ON=Cc1co[c]n1", "bond_dissociation_enthalpy_kj_per_mol": 478.3}
{"bond": "C-C", "radicals_formed": "Cc1n[c]co1 + [CH]=NO", "bond_dissociation_enthalpy_kj_per_mol": 502.9}
{"bond": "N-O", "radicals_formed": "Cc1nc(C=[N])co1 + [OH]", "bond_dissociation_enthalpy_kj_per_mol": 271.4}
{"bond": "C-H", "radicals_formed": "[CH2]c1nc(C=NO)co1 + [H]", "bond_dissociation_enthalpy_kj_per_mol": 381.3}
{"bond": "C-H", "radicals_formed": "Cc1nc([C]=NO)co1 + [H]", "bond_dissociation_enthalpy_kj_per_mol": 452.6}
{"bond": "O-H", "radicals_formed": "Cc1nc(C=N[O])co1 + [H]", "bond_dissociation_enthalpy_kj_per_mol": 350.8}
{"bond": "C-H", "radicals_formed": "Cc1nc(C=NO)[c]o1 + [H]", "bond_dissociation_enthalpy_kj_per_mol": 510.5}

Oc1csc(F)n1:

{"bond": "C-O", "radicals_formed": "[OH] + Fc1n[c]cs1", "bond_dissociation_enthalpy_kj_per_mol": 483.6}
{"bond": "C-F", "radicals_formed": "Oc1cs[c]n1 + [F]", "bond_dissociation_enthalpy_kj_per_mol": 517.5}
{"bond": "O-H", "radicals_formed": "[O]c1csc(F)n1 + [H]", "bond_dissociation_enthalpy_kj_per_mol": 347.2}
{"bond": "C-H", "radicals_formed": "Oc1[c]sc(F)n1 + [H]", "bond_dissociation_enthalpy_kj_per_mol": 505.6}